Vibrations of N#Cc1ccccc1CO[C@H]1CCCSC1, C13H15NOS, computed (isolated molecules, harmonic)

Harmonic vibrations (cm^-1): 6, 37, 40, 102, 125, 134, 171, 190, 208, 286, 315, 347, 360, 373, 386, 424, 450, 467, 512, 527, 563, 590, 621, 690, 723, 772, 778, 794, 810, 840, 848, 878, 896, 934, 961, 977, 993, 1010, 1026, 1061, 1068, 1084, 1101, 1119, 1127, 1147, 1179, 1205, 1216, 1235, 1242, 1263, 1286, 1292, 1312, 1322, 1341, 1353, 1384, 1398, 1401, 1406, 1470, 1472, 1485, 1486, 1500, 1512, 1524, 1622, 1649, 2275, 3004, 3030, 3036, 3038, 3049, 3050, 3083, 3096, 3107, 3109, 3117, 3185, 3196, 3205, 3216
Zero-point energy: 671 kJ/mol
Entropy at 298.15 K (vibrations below 60 cm^-1 counted as 60): 504.4 J/(mol K)
Rotational constants (GHz): 0.774, 0.299, 0.268